## Bond lengths and angles of CCNC, computed (isolated molecules, atoms numbered as in the SMILES, hydrogens last)

bond: length (Å)
- C1-C2: 1.515
- C2-N3: 1.454
- N3-C4: 1.453

angle: value (degrees)
- C1-C2-N3: 110.7
- C2-N3-C4: 112.3